## Conformers (calculated, gas phase, atoms numbered as in the SMILES, hydrogens last, machine-learned potential, ±0.1 kcal/mol)

### C=CCC(C)(C)[C@@H](CC)[C@]1(C(F)F)ONC[C@@H]1N

conformer,shape,relative energy (kcal/mol)
1,C1-C2-C3-C4 -129°; C2-C3-C4-C5 -176°; C3-C4-C7-C8 66°; C4-C7-C8-C9 -128°; C4-C7-C10-C11 -59°,0.00
2,C1-C2-C3-C4 -123°; C2-C3-C4-C5 42°; C3-C4-C7-C8 147°; C4-C7-C8-C9 63°; C4-C7-C10-C11 45°,0.75
3,C1-C2-C3-C4 140°; C2-C3-C4-C5 158°; C3-C4-C7-C8 -178°; C4-C7-C8-C9 -131°; C4-C7-C10-C11 -42°,1.55
4,C1-C2-C3-C4 119°; C2-C3-C4-C5 63°; C3-C4-C7-C8 -160°; C4-C7-C8-C9 -68°; C4-C7-C10-C11 -67°,2.48
5,C1-C2-C3-C4 120°; C2-C3-C4-C5 63°; C3-C4-C7-C8 -33°; C4-C7-C8-C9 -69°; C4-C7-C10-C11 -58°,2.51

### C=CCC(C)(C)[C@@H](CC)[C@]1(C(F)F)ONC[C@H]1N

conformer,shape,relative energy (kcal/mol)
1,C1-C2-C3-C4 -122°; C2-C3-C4-C5 -62°; C3-C4-C7-C8 66°; C4-C7-C8-C9 -134°; C4-C7-C10-C11 -57°,0.00
2,C1-C2-C3-C4 141°; C2-C3-C4-C5 160°; C3-C4-C7-C8 55°; C4-C7-C8-C9 -111°; C4-C7-C10-C11 162°,0.54
3,C1-C2-C3-C4 138°; C2-C3-C4-C5 45°; C3-C4-C7-C8 63°; C4-C7-C8-C9 -118°; C4-C7-C10-C11 166°,0.87
4,C1-C2-C3-C4 -118°; C2-C3-C4-C5 55°; C3-C4-C7-C8 -67°; C4-C7-C8-C9 -153°; C4-C7-C10-C11 148°,2.55
5,C1-C2-C3-C4 -121°; C2-C3-C4-C5 -64°; C3-C4-C7-C8 80°; C4-C7-C8-C9 -70°; C4-C7-C10-C11 -57°,2.86

### C=CCC(C)(C)[C@@]1(C(C)=O)CS[C@@H](N)N(B(O)OB(O)O)C1

conformer,shape,relative energy (kcal/mol)
1,C1-C2-C3-C4 113°; C2-C3-C4-C5 -56°; C3-C4-C7-C8 -169°; C4-C7-C8-C9 92°; S12-C13-N14-H40 -81°; hydrogen bond O17-H···O10 1.93 Å; hydrogen bond O21-H···O17 1.94 Å,0.00
2,C1-C2-C3-C4 120°; C2-C3-C4-C5 70°; C3-C4-C7-C8 72°; C4-C7-C8-C9 94°; S12-C13-N14-H40 70°; C4 on C7 equatorial; C8 on C7 axial; N14 on C13 axial; B16 on N15 equatorial; hydrogen bond O17-H···O21 1.97 Å,1.40
3,C1-C2-C3-C4 -119°; C2-C3-C4-C5 -70°; C3-C4-C7-C8 -72°; C4-C7-C8-C9 -99°; S12-C13-N14-H40 -50°; C4 on C7 equatorial; C8 on C7 axial; N14 on C13 axial; B16 on N15 equatorial; hydrogen bond O20-H···O17 1.97 Å,1.82
4,C1-C2-C3-C4 111°; C2-C3-C4-C5 -69°; C3-C4-C7-C8 43°; C4-C7-C8-C9 80°; S12-C13-N14-H40 73°; C4 on C7 equatorial; C8 on C7 axial; N14 on C13 axial; B16 on N15 equatorial; hydrogen bond O21-H···O10 1.96 Å,6.01
5,C1-C2-C3-C4 101°; C2-C3-C4-C5 -179°; C3-C4-C7-C8 -76°; C4-C7-C8-C9 120°; S12-C13-N14-H40 -147°; hydrogen bond O21-H···N14 2.00 Å,12.08

### C=CCC(C)(C)[C@@]1(C(C)=O)CS[C@H](N)N(B(O)OB(O)O)C1

conformer,shape,relative energy (kcal/mol)
1,C1-C2-C3-C4 -124°; C2-C3-C4-C5 -34°; C3-C4-C7-C8 -44°; C4-C7-C8-C9 -87°; S12-C13-N14-H40 79°; C4 on C7 equatorial; C8 on C7 axial; N14 on C13 equatorial; B16 on N15 equatorial; hydrogen bond O17-H···N14 1.81 Å; hydrogen bond O20-H···O17 1.93 Å,0.00
2,C1-C2-C3-C4 112°; C2-C3-C4-C5 -69°; C3-C4-C7-C8 161°; C4-C7-C8-C9 -101°; S12-C13-N14-H40 52°; C4 on C7 axial; C8 on C7 equatorial; N14 on C13 axial; B16 on N15 equatorial; hydrogen bond O17-H···O21 1.97 Å,5.66
3,C1-C2-C3-C4 111°; C2-C3-C4-C5 -68°; C3-C4-C7-C8 169°; C4-C7-C8-C9 97°; S12-C13-N14-H40 -49°; hydrogen bond O17-H···O21 1.98 Å,6.47
4,C1-C2-C3-C4 132°; C2-C3-C4-C5 178°; C3-C4-C7-C8 75°; C4-C7-C8-C9 84°; S12-C13-N14-H40 -178°; hydrogen bond O17-H···O20 1.98 Å,6.98
5,C1-C2-C3-C4 130°; C2-C3-C4-C5 175°; C3-C4-C7-C8 -150°; C4-C7-C8-C9 -83°; S12-C13-N14-H40 36°; hydrogen bond O20-H···O17 1.96 Å,7.77

### C=CCC(C)(C)[C@@]12CC[C@@](/C=N/O)([Si](C)(C)C)[C@@H]1C2

conformer,shape,relative energy (kcal/mol)
1,C1-C2-C3-C4 117°; C2-C3-C4-C5 177°; C3-C4-C7-C8 53°; C9-C10-C11-N12 -140°; C11-N12-O13-H36 -178°,0.00
2,C1-C2-C3-C4 117°; C2-C3-C4-C5 58°; C3-C4-C7-C8 -67°; C9-C10-C11-N12 17°; C11-N12-O13-H36 179°,0.42
3,C1-C2-C3-C4 -111°; C2-C3-C4-C5 70°; C3-C4-C7-C8 92°; C9-C10-C11-N12 23°; C11-N12-O13-H36 179°,0.84
4,C1-C2-C3-C4 110°; C2-C3-C4-C5 49°; C3-C4-C7-C8 172°; C9-C10-C11-N12 17°; C11-N12-O13-H36 179°,0.91
5,C1-C2-C3-C4 -119°; C2-C3-C4-C5 53°; C3-C4-C7-C8 174°; C9-C10-C11-N12 17°; C11-N12-O13-H36 178°,0.98

### C=CCC(C)(C)[C@@H]1CC[C@@](S)([P@@](C)CCO)CN1

conformer,shape,relative energy (kcal/mol)
1,C1-C2-C3-C4 124°; C2-C3-C4-C5 65°; C3-C4-C7-C8 -58°; C9-C10-S11-H35 -86°; C9-C10-P12-C13 62°; C4 on C7 equatorial; S11 on C10 axial; P12 on C10 equatorial,0.00
2,C1-C2-C3-C4 110°; C2-C3-C4-C5 173°; C3-C4-C7-C8 177°; C9-C10-S11-H35 84°; C9-C10-P12-C13 65°; C4 on C7 equatorial; S11 on C10 axial; P12 on C10 equatorial,0.38
3,C1-C2-C3-C4 -124°; C2-C3-C4-C5 173°; C3-C4-C7-C8 176°; C9-C10-S11-H35 -91°; C9-C10-P12-C13 -174°; C4 on C7 equatorial; S11 on C10 axial; P12 on C10 equatorial,0.49
4,C1-C2-C3-C4 125°; C2-C3-C4-C5 65°; C3-C4-C7-C8 -53°; C9-C10-S11-H35 -45°; C9-C10-P12-C13 -173°; C4 on C7 equatorial; S11 on C10 axial; P12 on C10 equatorial,1.03
5,C1-C2-C3-C4 118°; C2-C3-C4-C5 -61°; C3-C4-C7-C8 -65°; C9-C10-S11-H35 -86°; C9-C10-P12-C13 61°; C4 on C7 equatorial; S11 on C10 axial; P12 on C10 equatorial,1.28